# Bonds broken and formed, calculated (gas phase, 298.15 K, bond dissociation enthalpies in kJ/mol, ±2 kJ/mol)

C=NOC(=O)CC#N + N -> N#CCC(=O)ON=CN + [H][H]
Broken: C-H in C=NOC(=O)CC#N 441, N-H in N 449
Formed: C-N in N#CCC(=O)ON=CN 448, H-H in [H][H] 435
ΔH = 890 - 883 = 7 kJ/mol

C=NOC(=O)CC(N)=O + Br -> C=NBr + NC(=O)CC(=O)O
Broken: N-O in C=NOC(=O)CC(N)=O 217, Br-H in Br 365
Formed: N-Br in C=NBr 176, O-H in NC(=O)CC(=O)O 467
ΔH = 582 - 643 = -61 kJ/mol

C=NOC(=O)CCC#N + [H][H] -> N#CCCC(=O)O + C=N
Broken: O-N in C=NOC(=O)CCC#N 217, H-H in [H][H] 435
Formed: O-H in N#CCCC(=O)O 467, N-H in C=N 367
ΔH = 652 - 834 = -182 kJ/mol